# Vibrations of CC(C)(C)CSCC(C)(C)C, C10H22S, computed (gas phase, harmonic)

Frequencies (harmonic, cm-1): 48, 50, 62, 120, 172, 212, 224, 231, 237, 276, 280, 299, 303, 315, 324, 334, 358, 389, 394, 399, 406, 460, 475, 724, 725, 776, 797, 826, 887, 932, 932, 953, 953, 955, 955, 961, 961, 1039, 1048, 1048, 1058, 1153, 1181, 1219, 1228, 1288, 1289, 1302, 1313, 1318, 1324, 1398, 1398, 1399, 1400, 1423, 1424, 1452, 1464, 1485, 1485, 1492, 1492, 1495, 1495, 1509, 1512, 1512, 1513, 1526, 1526, 3020, 3020, 3022, 3022, 3027, 3027, 3040, 3042, 3094, 3094, 3094, 3096, 3098, 3098, 3100, 3102, 3103, 3104, 3109, 3109, 3115, 3115
Zero-point energy: 792.9 kJ/mol
Entropy at 298.15 K (vibrations below 60 cm^-1 counted as 60): 490.1 J/(mol K)
Rotational constants (GHz): 1.801, 0.459, 0.439